## Computed vibrations of ON[C@H]1c2scnc2C[C@@H]2NCC[C@H]12, C9H13N3OS (gas phase, harmonic)

Frequencies (harmonic, cm-1): 44, 68, 94, 143, 152, 223, 236, 251, 294, 320, 326, 376, 429, 506, 531, 602, 614, 634, 671, 687, 744, 794, 805, 812, 837, 858, 876, 910, 925, 937, 997, 1000, 1040, 1054, 1068, 1081, 1089, 1126, 1152, 1194, 1219, 1225, 1254, 1263, 1274, 1280, 1312, 1318, 1328, 1336, 1368, 1386, 1396, 1398, 1416, 1446, 1460, 1480, 1496, 1507, 1538, 1612, 2934, 3012, 3024, 3038, 3057, 3072, 3076, 3103, 3110, 3226, 3487, 3548, 3825
Zero-point energy: 140.6 kcal/mol
Entropy at 298.15 K (vibrations below 60 cm^-1 counted as 60): 455.1 J/(mol K)
Rotational constants (GHz): 0.988, 0.558, 0.415